# Computed bond dissociation enthalpies of COC(=O)C=O (gas phase, 298.15 K, some bonds left out, ±1.8 kJ/mol)

| bond | radicals formed | bond dissociation enthalpy (kJ/mol) |
| --- | --- | --- |
| C-C | CO[C]=O + [CH]=O (formyl radical) | 330 |
| C-H | COC(=O)[C]=O + [H] (hydrogen atom) | 375 |
| C-O | C[O] (methoxy radical) + O=[C]C=O | 404 |
| C-H | [CH2]OC(=O)C=O + [H] (hydrogen atom) | 417 |